## Calculated reaction thermochemistry (gas phase, 298.15 K, from a machine-learned potential, ±0.02 eV)

{"reaction": "CP(C)C(=O)C1CC1 + [H][H] = CC(C)C(=O)P(C)C", "delta_h_ev": -1.429, "delta_g_ev": -1.071}
{"reaction": "CP(C)C(=O)C1CC1 + NO = CP(C)C(=NO)C1CC1 + O", "delta_h_ev": -0.394, "delta_g_ev": -0.300}
{"reaction": "CP(C)C(=O)C1CC1 + O = CP(C)C(O)(O)C1CC1", "delta_h_ev": -0.058, "delta_g_ev": 0.476}
{"reaction": "CP(C)C(=O)C1CC1 + C = CC1CC1 + CP(C)C=O", "delta_h_ev": 0.559, "delta_g_ev": 0.465}
{"reaction": "CS(=O)(=O)C(=O)C1CC1 + [H][H] = CC(C)C(=O)S(C)(=O)=O", "delta_h_ev": -1.523, "delta_g_ev": -1.181}
{"reaction": "CS(=O)(=O)C(=O)C1CC1 + [H][H] = CCCC(=O)S(C)(=O)=O", "delta_h_ev": -1.484, "delta_g_ev": -1.144}
{"reaction": "CS(=O)(=O)C(=O)C1CC1 + C = CC1CC1 + CS(=O)(=O)C=O", "delta_h_ev": 0.667, "delta_g_ev": 0.575}
{"reaction": "CS(=O)(=O)C(=O)C1CC1 + ClCl = CS(=O)(=O)C(=O)C1CC1Cl + Cl", "delta_h_ev": -1.126, "delta_g_ev": -1.097}